# Reaction enthalpies from bond strengths (calculated, gas phase, 298.15 K, bond dissociation enthalpies in kJ/mol, machine-learned potential, ±2 kJ/mol)

O=C(NC(F)F)c1cocn1 + ammonia, N -> NC(=O)NC(F)F + c1cocn1: ΔH 3.9 kJ/mol
  broken: C-C in O=C(NC(F)F)c1cocn1 467.7, N-H in ammonia, N 448.6
  formed: C-N in NC(=O)NC(F)F 413.8, C-H in c1cocn1 498.6